Conformers of C#Cc1cscc1C1CC1 (calculated, gas phase, atoms numbered as in the SMILES, hydrogens last, from a machine-learned potential, ±0.1 kcal/mol):

| conformer | shape | ΔE (kcal/mol) |
| --- | --- | --- |
| 1 | C6-C7-C8-C9 -88° | 0.00 |
| 2 | C6-C7-C8-C9 144° | 0.56 |